# Computed reaction enthalpies from bond strengths (gas phase, 298.15 K, bond dissociation enthalpies in kcal/mol, ±0.5 kcal/mol)

Cc1cccc2ccc(N)cc12 + hydrogen ([H][H]) -> Nc1ccc2ccccc2c1 + methane (C): ΔH -10.0 kcal/mol
  broken: C-C in Cc1cccc2ccc(N)cc12 103.5, H-H in hydrogen ([H][H]) 104.1
  formed: C-H in Nc1ccc2ccccc2c1 112.9, C-H in methane (C) 104.7

Cc1cccc2ccc([N+](=O)[O-])cc12 + ammonia (N) -> Nc1cccc2ccc([N+](=O)[O-])cc12 + methane (C): ΔH 2.0 kcal/mol
  broken: C-C in Cc1cccc2ccc([N+](=O)[O-])cc12 104.6, N-H in ammonia (N) 107.2
  formed: C-N in Nc1cccc2ccc([N+](=O)[O-])cc12 105.1, C-H in methane (C) 104.7

Clc1ccc2ccccc2c1 + ammonia (N) -> Nc1cccc2ccc(Cl)cc12 + hydrogen ([H][H]): ΔH 12.1 kcal/mol
  broken: C-H in Clc1ccc2ccccc2c1 113.3, N-H in ammonia (N) 107.2
  formed: C-N in Nc1cccc2ccc(Cl)cc12 104.3, H-H in hydrogen ([H][H]) 104.1